## Conformers, calculated (isolated molecules, atoms numbered as in the SMILES, hydrogens last, machine-learned potential, ±0.4 kJ/mol)

### COCC/N=C(\CO)OC

conformer	shape	energy above the lowest (kJ/mol)
1	C1-O2-C3-C4 175°; O2-C3-C4-N5 -69°; C3-C4-N5-C6 92°; N5-C6-C7-O8 136°; C6-C7-O8-H20 45°	0.00
2	C1-O2-C3-C4 177°; O2-C3-C4-N5 -70°; C3-C4-N5-C6 101°; N5-C6-C7-O8 75°; C6-C7-O8-H20 63°	5.54
3	C1-O2-C3-C4 -175°; O2-C3-C4-N5 71°; C3-C4-N5-C6 -101°; N5-C6-C7-O8 -85°; C6-C7-O8-H20 63°	10.48
4	C1-O2-C3-C4 -95°; O2-C3-C4-N5 70°; C3-C4-N5-C6 -171°; N5-C6-C7-O8 -170°; C6-C7-O8-H20 -17°	12.08
5	C1-O2-C3-C4 -80°; O2-C3-C4-N5 -175°; C3-C4-N5-C6 -99°; N5-C6-C7-O8 158°; C6-C7-O8-H20 31°	12.68

### COCC/N=C(\COC(C)=O)OC

conformer	shape	energy above the lowest (kJ/mol)
1	C1-O2-C3-C4 -174°; O2-C3-C4-N5 70°; C3-C4-N5-C6 -117°; N5-C6-C7-O8 84°; C6-C7-O8-C9 -118°	0.00
2	C1-O2-C3-C4 -176°; O2-C3-C4-N5 -172°; C3-C4-N5-C6 108°; N5-C6-C7-O8 -40°; C6-C7-O8-C9 -69°	4.14
3	C1-O2-C3-C4 179°; O2-C3-C4-N5 -180°; C3-C4-N5-C6 -153°; N5-C6-C7-O8 -42°; C6-C7-O8-C9 -66°	5.39
4	C1-O2-C3-C4 -180°; O2-C3-C4-N5 178°; C3-C4-N5-C6 172°; N5-C6-C7-O8 -82°; C6-C7-O8-C9 179°	7.28
5	C1-O2-C3-C4 -83°; O2-C3-C4-N5 -178°; C3-C4-N5-C6 -93°; N5-C6-C7-O8 159°; C6-C7-O8-C9 -68°	8.74

### COCC/N=C(/Cc1ccc(F)cc1)OC

conformer	shape	energy above the lowest (kJ/mol)
1	C1-O2-C3-C4 76°; O2-C3-C4-N5 62°; C3-C4-N5-C6 -104°; N5-C6-C7-C8 -108°; C6-C7-C8-C9 -152°	0.00
2	C1-O2-C3-C4 -178°; O2-C3-C4-N5 67°; C3-C4-N5-C6 -116°; N5-C6-C7-C8 -105°; C6-C7-C8-C9 -154°	1.04
3	C1-O2-C3-C4 179°; O2-C3-C4-N5 179°; C3-C4-N5-C6 176°; N5-C6-C7-C8 -106°; C6-C7-C8-C9 39°	3.72
4	C1-O2-C3-C4 177°; O2-C3-C4-N5 -69°; C3-C4-N5-C6 110°; N5-C6-C7-C8 -108°; C6-C7-C8-C9 -137°	6.25

### COCC/N=C(/Cc1ccc(N)cc1)OC

conformer	shape	energy above the lowest (kJ/mol)
1	C1-O2-C3-C4 -177°; O2-C3-C4-N5 67°; C3-C4-N5-C6 -113°; N5-C6-C7-C8 -107°; C6-C7-C8-C9 -152°	0.00
2	C1-O2-C3-C4 -176°; O2-C3-C4-N5 67°; C3-C4-N5-C6 -129°; N5-C6-C7-C8 -104°; C6-C7-C8-C9 -147°	0.33
3	C1-O2-C3-C4 179°; O2-C3-C4-N5 -176°; C3-C4-N5-C6 -87°; N5-C6-C7-C8 -105°; C6-C7-C8-C9 -137°	3.21
4	C1-O2-C3-C4 176°; O2-C3-C4-N5 -72°; C3-C4-N5-C6 169°; N5-C6-C7-C8 -106°; C6-C7-C8-C9 43°	4.06
5	C1-O2-C3-C4 -80°; O2-C3-C4-N5 -177°; C3-C4-N5-C6 -87°; N5-C6-C7-C8 -107°; C6-C7-C8-C9 -139°	6.51

### COCC/N=C(/Cc1ccco1)OC

conformer	shape	energy above the lowest (kJ/mol)
1	C1-O2-C3-C4 -179°; O2-C3-C4-N5 -178°; C3-C4-N5-C6 179°; N5-C6-C7-C8 -106°; C6-C7-C8-C9 25°	0.00
2	C1-O2-C3-C4 58°; O2-C3-C4-N5 44°; C3-C4-N5-C6 74°; N5-C6-C7-C8 100°; C6-C7-C8-C9 -26°	1.89
3	C1-O2-C3-C4 175°; O2-C3-C4-N5 -72°; C3-C4-N5-C6 166°; N5-C6-C7-C8 -106°; C6-C7-C8-C9 21°	2.75
4	C1-O2-C3-C4 180°; O2-C3-C4-N5 180°; C3-C4-N5-C6 177°; N5-C6-C7-C8 -96°; C6-C7-C8-C9 93°	4.28
5	C1-O2-C3-C4 -178°; O2-C3-C4-N5 -179°; C3-C4-N5-C6 -176°; N5-C6-C7-C8 -109°; C6-C7-C8-C9 -132°	4.56

### COCC/N=C(/Cc1ccncc1)OC

conformer	shape	energy above the lowest (kJ/mol)
1	C1-O2-C3-C4 77°; O2-C3-C4-N5 63°; C3-C4-N5-C6 -102°; N5-C6-C7-C8 -108°; C6-C7-C8-C9 26°	0.00
2	C1-O2-C3-C4 -179°; O2-C3-C4-N5 179°; C3-C4-N5-C6 -179°; N5-C6-C7-C8 -104°; C6-C7-C8-C9 -141°	4.14
3	C1-O2-C3-C4 179°; O2-C3-C4-N5 178°; C3-C4-N5-C6 174°; N5-C6-C7-C8 -106°; C6-C7-C8-C9 -145°	4.16
4	C1-O2-C3-C4 -58°; O2-C3-C4-N5 -43°; C3-C4-N5-C6 -75°; N5-C6-C7-C8 -103°; C6-C7-C8-C9 30°	5.31
5	C1-O2-C3-C4 176°; O2-C3-C4-N5 -69°; C3-C4-N5-C6 119°; N5-C6-C7-C8 -109°; C6-C7-C8-C9 38°	6.28